**Reaction thermochemistry (calculated, isolated molecules, 298.15 K, ±0.02 eV)**

| reaction | reaction enthalpy (eV) | Gibbs energy of reaction (eV) |
| --- | --- | --- |
| CPCC(C)=O + C (methane) = CC (ethane) + CPCC=O | 0.413 | 0.390 |
| C=NC(=O)CC(C)C + [H][H] (hydrogen) = CNC(=O)CC(C)C | -1.602 | -1.260 |
| NCCOC=O + ClCl (chlorine) = NC(Cl)COC=O + Cl (hydrogen chloride) | -1.467 | -1.432 |
| CN(CS)C(=O)CN + C (methane) = CCN (ethylamine) + CN(C=O)CS | 0.308 | 0.235 |
| CC(=O)OCC(=O)CS + O (water) = CC(=O)O (acetic acid) + O=C(CO)CS | 0.058 | -0.007 |
| OB(O)OCF + ClCl (chlorine) = OB(O)OC(F)Cl + Cl (hydrogen chloride) | -1.269 | -1.232 |